Calculated positions (Å) and forces (eV/Å, ±0.009), distorted molecules. Atoms in the order of the SMILES, hydrogens last

C[C@@H]1C(=O)N[C@@H]1CC#N:

Energy above the relaxed shape: 5.343 eV

C1: at (-1.319, -1.099, -1.046); force (-0.230, 4.826, -0.739)
C2: at (-0.062, -1.201, -0.305); force (1.311, 1.298, 1.227)
C3: at (-0.182, -1.309, 1.156); force (0.107, -3.847, 9.934)
O4: at (-0.608, -2.271, 2.168); force (2.350, 5.984, -6.646)
N5: at (0.762, -0.095, 1.378); force (-4.686, -5.110, 10.695)
C6: at (0.730, 0.070, 0.109); force (5.565, 3.161, -9.815)
C7: at (0.334, 1.508, -0.444); force (-5.170, -3.481, 5.132)
C8: at (0.968, 2.430, 0.402); force (-1.125, -1.255, -2.444)
N9: at (1.522, 3.327, 0.786); force (2.323, 3.424, 2.340)
H10: at (-1.768, -1.985, -1.019); force (-2.058, -3.558, -0.302)
H11: at (-1.206, -0.697, -2.062); force (0.255, -0.638, 0.060)
H12: at (-2.030, -0.334, -0.603); force (0.856, -0.980, -0.024)
H13: at (0.663, -1.957, -0.604); force (-0.281, -0.099, -0.424)
H14: at (1.099, 0.255, 2.401); force (-0.889, -0.683, -4.047)
H15: at (1.892, -0.064, -0.173); force (-1.971, 0.417, -0.899)
H16: at (0.236, 1.658, -1.432); force (0.788, 0.648, -3.420)
H17: at (-0.882, 1.581, -0.116); force (2.855, -0.104, -0.623)

COC(=O)C(=O)CC(=O)Cl:

Energy above the relaxed shape: 1.983 eV

C1: at (0.597, 1.159, -2.552); force (-0.388, 0.253, -0.090)
O2: at (1.098, 0.571, -1.342); force (5.253, -0.367, -4.336)
C3: at (0.452, 0.458, -0.345); force (-13.788, 3.917, 1.613)
O4: at (-0.902, 0.966, -0.381); force (6.393, -2.478, 0.693)
C5: at (0.807, -0.081, 0.922); force (1.235, -1.036, 1.062)
O6: at (1.991, -0.175, 1.106); force (1.275, -0.309, 1.036)
C7: at (-0.233, -0.507, 1.934); force (-0.225, 0.282, -0.294)
C8: at (-1.091, -1.609, 1.373); force (0.011, -0.003, -0.134)
O9: at (-0.938, -2.153, 0.330); force (0.007, -0.023, 0.080)
Cl10: at (-2.398, -2.075, 2.474); force (0.020, 0.014, 0.007)
H11: at (-0.275, 0.612, -2.898); force (0.009, -0.028, 0.186)
H12: at (0.327, 2.198, -2.375); force (-0.010, -0.129, 0.141)
H13: at (1.409, 1.087, -3.264); force (0.083, -0.071, 0.102)
H14: at (0.260, -0.865, 2.834); force (0.105, 0.007, -0.030)
H15: at (-0.882, 0.329, 2.192); force (0.018, -0.028, -0.034)